Calculated dissociation curves of OC/C=C/P and CSC, H···S (isolated molecules, molecules kept rigid in the shapes that they have in contact, zero with the same shapes far apart, ±0.1 kcal/mol):

distance (Å): interaction energy (kcal/mol)
2.00: -3.6
2.20: -6.0
2.40: -6.6
2.60: -6.3
2.80: -5.7
3.10: -4.6
3.40: -3.6
3.90: -2.4
4.40: -1.6
5.40: -0.7
6.40: -0.3
8.40: -0.1